Enthalpies of homolysis, calculated (gas phase, 298.15 K, some bonds left out, ±2 kJ/mol)

**CN(C)CN=CCCl**

bond: radicals formed | enthalpy of homolysis (kJ/mol)
- C-H: CN(C)CN=[C]CCl + hydrogen atom ([H]) | 411
- C-H: [CH2]N(C)CN=CCCl + hydrogen atom ([H]) | 392
- C-H: CN(C)CN=C[CH]Cl + hydrogen atom ([H]) | 364
- C-C: [CH]=NCN(C)C + [CH2]Cl | 364
- C-N: methyl radical ([CH3]) + C[N]CN=CCCl | 339
- C-H: CN(C)[CH]N=CCCl + hydrogen atom ([H]) | 312
- C-Cl: [CH2]C=NCN(C)C + chlorine atom ([Cl]) | 302
- C-N: [CH2]N(C)C + [N]=CCCl | 295
- C-N: C[N]C + [CH2]N=CCCl | 291

**COC(=O)C(=O)c1nnc(Cl)s1**

- C-H: [CH2]OC(=O)C(=O)c1nnc(Cl)s1 + hydrogen atom ([H]) | 421
- C-C: COC(=O)[C]=O + Clc1nn[c]s1 | 400
- C-Cl: COC(=O)C(=O)c1nn[c]s1 + chlorine atom ([Cl]) | 395
- C-O: methoxy radical (C[O]) + O=[C]C(=O)c1nnc(Cl)s1 | 390
- C-C: CO[C]=O + O=[C]c1nnc(Cl)s1 | 336

**O=CC=COCCO**

- C-H: O=C[C]=COCCO + hydrogen atom ([H]) | 477
- C-H: O=CC=[C]OCCO + hydrogen atom ([H]) | 464
- O-H: [O]CCOC=CC=O + hydrogen atom ([H]) | 448
- C-O: [CH]=CC=O + [O]CCO | 437
- C-C: formyl radical ([CH]=O) + [CH]=COCCO | 421
- C-H: O=CC=CO[CH]CO + hydrogen atom ([H]) | 415
- C-H: O=CC=COC[CH]O + hydrogen atom ([H]) | 401
- C-O: [CH2]COC=CC=O + hydroxyl radical ([OH]) | 399
- C-H: O=[C]C=COCCO + hydrogen atom ([H]) | 375
- C-C: [CH2]OC=CC=O + [CH2]O | 366
- C-O: [O]C=CC=O + [CH2]CO | 292

**FC1CC1C=Cc1ccco1**

- C-C: [CH]=CC1CC1F + [c]1ccco1 | 531
- C-H: FC1CC1C=Cc1[c]cco1 + hydrogen atom ([H]) | 502
- C-H: FC1CC1C=Cc1c[c]co1 + hydrogen atom ([H]) | 502
- C-H: FC1CC1C=Cc1cc[c]o1 + hydrogen atom ([H]) | 502
- C-F: fluorine atom ([F]) + [CH]1CC1C=Cc1ccco1 | 499
- C-C: FC1[CH]C1 + [CH]=Cc1ccco1 | 469
- C-H: FC1CC1[C]=Cc1ccco1 + hydrogen atom ([H]) | 455
- C-H: FC1[CH]C1C=Cc1ccco1 + hydrogen atom ([H]) | 452
- C-H: F[C]1CC1C=Cc1ccco1 + hydrogen atom ([H]) | 444
- C-H: FC1CC1C=[C]c1ccco1 + hydrogen atom ([H]) | 442
- C-H: FC1C[C]1C=Cc1ccco1 + hydrogen atom ([H]) | 376

**COC(=O)N1CCN(F)CC1**

- C-H: [CH2]OC(=O)N1CCN(F)CC1 + hydrogen atom ([H]) | 416
- C-O: methoxy radical (C[O]) + O=[C]N1CCN(F)CC1 | 412
- C-H: COC(=O)N1C[CH]N(F)CC1 + hydrogen atom ([H]) | 408
- C-N: CO[C]=O + FN1CC[N]CC1 | 405
- C-H: COC(=O)N1[CH]CN(F)CC1 + hydrogen atom ([H]) | 395
- C-O: methyl radical ([CH3]) + [O]C(=O)N1CCN(F)CC1 | 360
- F-N: COC(=O)N1CC[N]CC1 + fluorine atom ([F]) | 299

**CN(C)CC=CCOS(C)(=O)=O**

- C-H: CN(C)CC=[C]COS(C)(=O)=O + hydrogen atom ([H]) | 462
- C-H: CN(C)C[C]=CCOS(C)(=O)=O + hydrogen atom ([H]) | 456
- C-H: [CH2]S(=O)(=O)OCC=CCN(C)C + hydrogen atom ([H]) | 435
- C-C: [CH]=CCN(C)C + [CH2]OS(C)(=O)=O | 428
- C-C: [CH2]N(C)C + [CH]=CCOS(C)(=O)=O | 396
- C-H: [CH2]N(C)CC=CCOS(C)(=O)=O + hydrogen atom ([H]) | 390
- C-H: CN(C)CC=C[CH]OS(C)(=O)=O + hydrogen atom ([H]) | 355
- O-S: CN(C)CC=CC[O] + C[S](=O)=O | 344
- C-N: methyl radical ([CH3]) + C[N]CC=CCOS(C)(=O)=O | 335
- C-H: CN(C)[CH]C=CCOS(C)(=O)=O + hydrogen atom ([H]) | 331
- C-S: CN(C)CC=CCO[S](=O)=O + methyl radical ([CH3]) | 330
- C-O: [CH2]C=CCN(C)C + CS([O])(=O)=O | 308
- C-N: C[N]C + [CH2]C=CCOS(C)(=O)=O | 273

**NC(=O)C(NCOCCl)c1c[nH]c(CCO)n1**

- C-H: NC(=O)C(NCOCCl)c1[c][nH]c(CCO)n1 + hydrogen atom ([H]) | 510
- N-H: [NH]C(=O)C(NCOCCl)c1c[nH]c(CCO)n1 + hydrogen atom ([H]) | 484
- C-C: NC(=O)C(NCOCCl)c1c[nH][c]n1 + [CH2]CO | 473
- O-H: NC(=O)C(NCOCCl)c1c[nH]c(CC[O])n1 + hydrogen atom ([H]) | 443
- C-N: amino radical ([NH2]) + O=[C]C(NCOCCl)c1c[nH]c(CCO)n1 | 429
- C-C: NC(=O)[CH]NCOCCl + OCCc1n[c]c[nH]1 | 416
- N-H: NC(=O)C([N]COCCl)c1c[nH]c(CCO)n1 + hydrogen atom ([H]) | 413
- C-H: NC(=O)C(N[CH]OCCl)c1c[nH]c(CCO)n1 + hydrogen atom ([H]) | 407
- C-H: NC(=O)C(NCO[CH]Cl)c1c[nH]c(CCO)n1 + hydrogen atom ([H]) | 403
- C-O: [CH2]Cc1nc(C(NCOCCl)C(N)=O)c[nH]1 + hydroxyl radical ([OH]) | 402
- C-H: NC(=O)C(NCOCCl)c1c[nH]c(C[CH]O)n1 + hydrogen atom ([H]) | 398
- N-H: NC(=O)C(NCOCCl)C1=C[N]C(CCO)=N1 + hydrogen atom ([H]) | 394
- C-H: NC(=O)C(NCOCCl)c1c[nH]c([CH]CO)n1 + hydrogen atom ([H]) | 386
- C-N: [NH]C(C(N)=O)c1c[nH]c(CCO)n1 + [CH2]OCCl | 359
- C-O: NC(=O)C(NC[O])c1c[nH]c(CCO)n1 + [CH2]Cl | 355
- C-O: [CH2]NC(C(N)=O)c1c[nH]c(CCO)n1 + [O]CCl | 341
- C-Cl: [CH2]OCNC(C(N)=O)c1c[nH]c(CCO)n1 + chlorine atom ([Cl]) | 341
- C-H: NC(=O)[C](NCOCCl)c1c[nH]c(CCO)n1 + hydrogen atom ([H]) | 330
- C-C: [CH2]c1nc(C(NCOCCl)C(N)=O)c[nH]1 + [CH2]O | 322
- C-C: N[C]=O + OCCc1nc([CH]NCOCCl)c[nH]1 | 307
- C-N: NC(=O)[CH]c1c[nH]c(CCO)n1 + [NH]COCCl | 290